Calculated positions (Å), relaxed positions (Å), forces (kcal/mol/Å, ±0.2) and work on the way back, half of force times distance (kcal/mol), a distorted molecule. Atoms in the order of the SMILES, hydrogens last

**C#CC[C@@H](C=O)CS(C)(=O)=O**

atom x y z x0 y0 z0 Fx Fy Fz work
C1 3.250 1.251 0.056 3.278 1.183 0.006 -25.2 -37.6 -33.0 1.8
C2 2.551 0.632 -0.751 2.522 0.635 -0.756 16.7 30.8 40.1 -0.3
C3 1.494 0.007 -1.548 1.576 -0.046 -1.637 89.1 -36.0 -86.4 8.5
C4 0.388 -0.555 -0.844 0.315 -0.523 -0.893 -145.6 101.2 -0.1 6.9
C5 0.710 -1.474 0.192 0.711 -1.572 0.115 35.3 -120.0 1.4 5.8
O6 0.552 -1.593 1.369 0.526 -1.479 1.303 -25.9 51.6 47.8 1.7
C7 -0.532 0.819 -0.297 -0.440 0.636 -0.267 50.6 -180.8 122.8 20.7
S8 -2.209 0.305 0.077 -2.135 0.230 0.171 148.5 -231.2 127.0 20.1
C9 -2.206 -0.056 2.058 -2.153 0.082 1.927 113.9 97.7 -82.1 15.1
O10 -2.467 -1.024 -0.436 -2.440 -1.057 -0.393 4.7 14.7 -15.1 -0.5
O11 -2.968 1.333 -0.239 -2.937 1.369 -0.176 -153.6 196.3 -59.5 -0.7
H12 3.973 1.528 0.787 3.957 1.667 0.664 -1.3 5.7 -3.0 0.6
H13 1.248 0.647 -2.437 1.279 0.623 -2.446 -3.3 -11.7 23.0 0.0
H14 1.934 -0.974 -2.056 2.069 -0.902 -2.102 -2.1 45.2 14.9 1.1
H15 -0.378 -0.974 -1.568 -0.327 -1.022 -1.623 27.5 -5.9 20.3 0.3
H16 1.154 -2.467 -0.123 1.218 -2.457 -0.307 4.8 21.2 -32.3 3.2
H17 -0.579 1.457 -1.002 -0.547 1.457 -0.975 -1.6 108.5 -109.3 -1.5
H18 0.059 1.042 0.612 0.063 1.008 0.624 -19.1 16.0 -10.5 -0.4
H19 -3.178 -0.201 2.204 -3.176 -0.188 2.177 -87.5 -24.2 21.8 -0.5
H20 -1.916 1.059 2.313 -1.901 1.045 2.361 -8.1 -56.8 8.8 0.5
H21 -1.435 -0.834 2.213 -1.455 -0.690 2.230 -17.7 15.3 3.4 1.3

Sum of the work: 83.8 kcal/mol. Energy above the relaxed shape: 85.0 kcal/mol